Distorted molecules: calculated positions (Å), relaxed positions (Å), forces (eV/Å, ±0.009) and work on the way back, half of force times distance (eV); atoms in the order of the SMILES, hydrogens last

CC(C)(C)/C=C\C#N:

{"atoms": ["C", "C", "C", "C", "C", "C", "C", "N", "H", "H", "H", "H", "H", "H", "H", "H", "H", "H", "H"],
 "positions": [[-0.078, -1.419, 0.364], [-0.156, -0.083, -0.355], [1.172, 0.08, -1.182], [-1.227, -0.36, -1.606], [-0.597, 1.017, 0.619], [-0.009, 1.533, 1.535], [1.188, 0.866, 2.02], [2.357, 0.6, 2.518], [0.199, -2.309, -0.295], [-0.916, -1.803, 1.021], [0.658, -1.405, 1.199], [1.111, 1.125, -1.481], [1.923, 0.257, -0.261], [1.356, -0.493, -1.753], [-1.017, -1.2, -2.21], [-1.469, 0.731, -2.046], [-2.24, -0.597, -1.08], [-1.465, 1.56, 0.3], [-0.436, 2.292, 2.238]],
 "relaxed_positions": [[-0.073, -1.479, 0.401], [-0.213, -0.158, -0.363], [1.115, 0.197, -1.037], [-1.291, -0.316, -1.437], [-0.638, 0.951, 0.575], [0.01, 1.411, 1.654], [1.265, 0.908, 2.119], [2.282, 0.52, 2.517], [0.187, -2.275, -0.296], [-1.011, -1.745, 0.889], [0.706, -1.424, 1.158], [1.032, 1.134, -1.589], [1.921, 0.295, -0.313], [1.387, -0.59, -1.742], [-1.015, -1.109, -2.132], [-1.415, 0.606, -2.005], [-2.252, -0.576, -0.99], [-1.581, 1.437, 0.35], [-0.411, 2.216, 2.24]],
 "forces": [[0.476, -2.342, 1.878], [-1.323, -2.806, -2.892], [-3.451, 16.152, 18.12], [-2.782, 4.262, 4.123], [-5.11, -3.41, -10.301], [5.345, 2.952, 9.639], [9.289, -0.707, 4.242], [-8.897, 1.714, -3.762], [-0.28, 1.399, 0.615], [-0.112, 0.892, -1.323], [0.325, 0.169, -0.864], [0.165, -0.184, -1.062], [-0.661, -1.105, -2.455], [4.128, -13.345, -12.949], [0.745, -0.341, -0.956], [0.865, -2.75, 0.078], [1.494, 0.186, -0.888], [-0.798, -0.196, -0.256], [0.581, -0.543, -0.987]],
 "work": [[0.106], [0.154], [2.357], [0.531], [0.444], [0.444], [0.553], [0.267], [0.025], [0.119], [0.024], [0.05], [0.043], [0.64], [-0.052], [0.197], [-0.047], [0.052], [0.027]]}

Sum of the work: 5.934 eV. Energy above the relaxed shape: 5.376 eV

Nc1ccc(CN(C=O)CF)cc1:

{"atoms": ["N", "C", "C", "C", "C", "C", "N", "C", "O", "C", "F", "C", "C", "H", "H", "H", "H", "H", "H", "H", "H", "H", "H", "H"],
 "positions": [[0.527, -1.01, -3.923], [0.254, -0.901, -2.558], [1.296, -0.87, -1.627], [1.03, -0.706, -0.278], [-0.28, -0.563, 0.184], [-0.549, -0.37, 1.65], [-0.013, 0.898, 2.142], [1.047, 0.914, 3.002], [1.647, -0.066, 3.384], [-0.635, 2.099, 1.745], [-1.828, 2.295, 2.434], [-1.313, -0.588, -0.747], [-0.973, -0.755, -2.032], [-0.228, -1.388, -4.469], [1.398, -1.468, -4.135], [2.318, -0.979, -1.967], [1.847, -0.693, 0.433], [-1.62, -0.392, 1.849], [-0.071, -1.146, 2.243], [1.317, 1.934, 3.31], [-0.888, 2.064, 0.687], [0.013, 2.944, 1.965], [-2.337, -0.481, -0.411], [-1.874, -0.771, -2.812]],
 "relaxed_positions": [[0.527, -1.01, -3.923], [0.254, -0.901, -2.558], [1.296, -0.87, -1.627], [1.03, -0.706, -0.278], [-0.28, -0.563, 0.184], [-0.549, -0.37, 1.65], [-0.013, 0.898, 2.142], [1.047, 0.914, 3.002], [1.647, -0.066, 3.384], [-0.635, 2.099, 1.745], [-1.828, 2.295, 2.434], [-1.313, -0.588, -0.747], [-1.056, -0.756, -2.104], [-0.228, -1.388, -4.469], [1.398, -1.468, -4.135], [2.318, -0.979, -1.967], [1.847, -0.693, 0.433], [-1.62, -0.392, 1.849], [-0.071, -1.146, 2.243], [1.317, 1.934, 3.31], [-0.888, 2.064, 0.687], [0.013, 2.944, 1.965], [-2.337, -0.481, -0.411], [-1.874, -0.771, -2.812]],
 "forces": [[-0.256, 0.051, 0.056], [2.436, -0.187, 0.101], [0.452, -0.036, -0.039], [-0.008, 0.008, 0.032], [0.036, 0.047, 0.436], [0.053, -0.001, 0.051], [0.025, -0.007, 0.01], [-0.016, -0.033, -0.011], [-0.006, 0.008, -0.005], [0.005, 0.009, 0.021], [-0.008, -0.002, -0.002], [0.427, 0.223, 2.387], [-5.012, -0.12, -4.505], [-0.032, 0.003, 0.003], [-0.025, 0.001, 0.053], [0.053, -0.001, 0.043], [-0.014, -0.003, -0.013], [-0.011, 0.001, -0.005], [-0.004, 0.003, 0.007], [0.006, 0.025, 0.005], [-0.002, 0.006, -0.007], [-0.004, -0.004, -0.01], [0.018, -0.02, -0.205], [1.89, 0.026, 1.597]],
 "work": [[0.0], [0.0], [0.0], [0.0], [0.0], [0.0], [0.0], [0.0], [0.0], [0.0], [0.0], [0.0], [0.37], [0.0], [0.0], [0.0], [0.0], [0.0], [0.0], [0.0], [0.0], [0.0], [0.0], [0.0]]}

Sum of the work: 0.370 eV. Energy above the relaxed shape: 0.384 eV

Nc1ccc(-c2ccc(N)[nH]2)cc1:

{"atoms": ["N", "C", "C", "C", "C", "C", "C", "C", "C", "N", "N", "C", "C", "H", "H", "H", "H", "H", "H", "H", "H", "H", "H", "H"],
 "positions": [[4.108, 1.33, 1.692], [2.855, 0.986, 1.25], [1.647, 1.517, 1.713], [0.437, 1.209, 1.252], [0.271, 0.145, 0.337], [-1.123, -0.214, -0.152], [-2.322, -0.097, 0.542], [-3.284, -0.708, -0.4], [-2.592, -1.099, -1.486], [-3.086, -1.703, -2.748], [-1.309, -0.943, -1.348], [1.396, -0.413, -0.228], [2.602, -0.019, 0.238], [4.813, 1.143, 1.029], [4.145, 2.28, 2.022], [1.684, 2.346, 2.43], [-0.446, 1.658, 1.716], [-2.419, 0.241, 1.408], [-4.352, -0.842, -0.202], [-3.906, -1.403, -2.923], [-3.097, -2.765, -2.676], [-0.62, -0.862, -2.093], [1.295, -1.246, -0.915], [3.489, -0.549, -0.121]],
 "relaxed_positions": [[4.064, 1.322, 1.662], [2.8, 0.963, 1.185], [1.647, 1.561, 1.699], [0.392, 1.171, 1.261], [0.237, 0.159, 0.309], [-1.093, -0.245, -0.136], [-2.321, -0.157, 0.483], [-3.294, -0.715, -0.392], [-2.634, -1.12, -1.526], [-3.053, -1.686, -2.749], [-1.304, -0.841, -1.358], [1.395, -0.442, -0.191], [2.655, -0.045, 0.233], [4.811, 1.158, 1.007], [4.11, 2.256, 2.033], [1.739, 2.346, 2.439], [-0.485, 1.669, 1.652], [-2.493, 0.226, 1.475], [-4.348, -0.828, -0.206], [-3.978, -1.369, -2.993], [-3.068, -2.697, -2.711], [-0.636, -0.901, -2.104], [1.317, -1.251, -0.906], [3.536, -0.536, -0.165]],
 "forces": [[-0.477, 0.349, 0.789], [-2.736, -1.971, -2.193], [2.833, 2.472, 1.813], [-2.69, -1.985, -0.695], [-2.607, 0.855, -0.957], [1.755, -0.211, 1.482], [1.157, -3.848, -9.76], [-0.692, 1.085, 2.34], [-3.892, -2.414, -3.249], [7.893, -3.687, 3.184], [3.576, 2.208, 1.544], [-1.102, -0.533, 0.292], [3.851, 0.676, 1.201], [0.816, -0.15, -0.608], [0.165, -0.012, 0.065], [0.161, -0.316, -0.026], [0.338, -0.009, -0.398], [-1.072, 2.804, 7.076], [0.571, 0.03, -0.341], [-7.225, 2.514, -1.533], [-0.02, 2.031, -0.081], [-0.675, -0.225, 0.189], [0.227, 0.159, -0.016], [-0.156, 0.179, -0.116]],
 "work": [[-0.003], [0.169], [0.042], [0.095], [0.064], [0.041], [0.404], [0.009], [0.172], [0.097], [0.114], [0.014], [0.09], [0.005], [-0.002], [0.004], [0.006], [0.256], [0.002], [0.356], [0.07], [0.009], [0.002], [0.0]]}

Sum of the work: 2.016 eV. Energy above the relaxed shape: 1.898 eV